Isomers (calculated, isolated molecules, 298.15 K)

**C14H19N5OSSi (±1.3 kJ/mol)**

isomer: ΔH relative to the lowest isomer listed (kJ/mol)
C[Si](C)(C)[C@H]1OCC[C@@H](/N=C/c2nnc3ccncc3n2)S1: 4
C[Si](C)(C)[C@H]1OCC[C@@H](/N=C\c2nnc3ccncc3n2)S1: 15
C[Si](C)(C)[C@H]1OCC[C@H](/N=C/c2nnc3ccncc3n2)S1: 0
C[Si](C)(C)[C@H]1OCC[C@H](/N=C\c2nnc3ccncc3n2)S1: 9

**C6H6F3NO3 (±1 kJ/mol)**

O=C(/C=C\C[N+](=O)[O-])CC(F)(F)F: 0
O=C(/C=C/C[N+](=O)[O-])CC(F)(F)F: 1

**C13H11ClO (±1 kJ/mol)**

C#CC[C@H](C=O)/C=C/c1ccc(Cl)cc1: 0
C#CC[C@H](C=O)/C=C\c1ccc(Cl)cc1: 5

**C8H10O3 (±2 kJ/mol)**

CC(=O)/C=C\[C@H](C=O)C(C)=O: 0
C=C[C@H](C=O)/C=C\C(=O)OC: 44
C#CC[C@H](O)/C=C/C(=O)OC: 120